**Calculated bond strengths (gas phase, 298.15 K, some bonds left out, ±3 kJ/mol)**

CCc1ccc(SCOC)c(NCc2nnno2)c1

bond	radicals formed	bond dissociation enthalpy (kJ/mol)
C-C	[CH3] + [CH2]c1ccc(SCOC)c(NCc2nnno2)c1	325
C-C	[CH2]C + COCSc1cc[c]cc1NCc1nnno1	430
C-S	CCc1cc[c]c(NCc2nnno2)c1 + COC[S]	377
C-S	CCc1ccc([S])c(NCc2nnno2)c1 + [CH2]OC	253
C-O	[CH2]Sc1ccc(CC)cc1NCc1nnno1 + C[O]	336
C-O	CCc1ccc(SC[O])c(NCc2nnno2)c1 + [CH3]	341
C-N	CCc1c[c]c(SCOC)cc1 + [NH]Cc1nnno1	436
C-N	CCc1ccc(SCOC)c([NH])c1 + [CH2]c1nnno1	274
C-H	[CH2]Cc1ccc(SCOC)c(NCc2nnno2)c1 + [H]	425
C-H	C[CH]c1ccc(SCOC)c(NCc2nnno2)c1 + [H]	366
C-H	CCc1[c]cc(SCOC)c(NCc2nnno2)c1 + [H]	475
C-H	CCc1c[c]c(SCOC)c(NCc2nnno2)c1 + [H]	473
C-H	CCc1ccc(S[CH]OC)c(NCc2nnno2)c1 + [H]	391
C-H	[CH2]OCSc1ccc(CC)cc1NCc1nnno1 + [H]	406
N-H	CCc1ccc(SCOC)c([N]Cc2nnno2)c1 + [H]	384
C-H	CCc1ccc(SCOC)c(N[CH]c2nnno2)c1 + [H]	328
C-H	CCc1[c]c(NCc2nnno2)c(SCOC)cc1 + [H]	466

CCc1ccc(Sc2ccccc2)cc1C#N

bond	radicals formed	bond dissociation enthalpy (kJ/mol)
C-C	[CH3] + [CH2]c1ccc(Sc2ccccc2)cc1C#N	320
C-C	[CH2]C + N#Cc1[c]ccc(Sc2ccccc2)c1	442
C-S	CCc1cc[c]cc1C#N + [S]c1ccccc1	340
C-S	CCc1ccc([S])cc1C#N + [c]1ccccc1	340
C-C	CCc1[c]cc(Sc2ccccc2)cc1 + [C]#N	562
C-H	[CH2]Cc1ccc(Sc2ccccc2)cc1C#N + [H]	428
C-H	C[CH]c1ccc(Sc2ccccc2)cc1C#N + [H]	361
C-H	CCc1[c]cc(Sc2ccccc2)cc1C#N + [H]	472
C-H	CCc1c[c]c(Sc2ccccc2)cc1C#N + [H]	474
C-H	CCc1ccc(Sc2[c]cccc2)cc1C#N + [H]	475
C-H	CCc1ccc(Sc2c[c]ccc2)cc1C#N + [H]	472
C-H	CCc1ccc(Sc2cc[c]cc2)cc1C#N + [H]	472
C-H	CCc1ccc(Sc2ccccc2)[c]c1C#N + [H]	480

CCc1ccc2c(C=O)nnc(F)c2c1

bond	radicals formed	bond dissociation enthalpy (kJ/mol)
C-C	[CH3] + [CH2]c1ccc2c(C=O)nnc(F)c2c1	325
C-C	[CH2]C + O=Cc1nnc(F)c2c[c]ccc12	434
C-C	CCc1ccc2[c]nnc(F)c2c1 + [CH]=O	392
C-F	CCc1ccc2c(C=O)nn[c]c2c1 + [F]	524
C-H	[CH2]Cc1ccc2c(C=O)nnc(F)c2c1 + [H]	427
C-H	C[CH]c1ccc2c(C=O)nnc(F)c2c1 + [H]	363
C-H	CCc1[c]cc2c(C=O)nnc(F)c2c1 + [H]	471
C-H	CCc1c[c]c2c(C=O)nnc(F)c2c1 + [H]	477
C-H	CCc1ccc2c([C]=O)nnc(F)c2c1 + [H]	392
C-H	CCc1[c]c2c(F)nnc(C=O)c2cc1 + [H]	480

CCc1ccc2cc(NC)cnc2c1

bond	radicals formed	bond dissociation enthalpy (kJ/mol)
C-C	[CH3] + [CH2]c1ccc2cc(NC)cnc2c1	320
C-C	[CH2]C + CNc1cnc2c[c]ccc2c1	429
C-N	CCc1ccc2c[c]cnc2c1 + C[NH]	425
C-N	CCc1ccc2cc([NH])cnc2c1 + [CH3]	299
C-H	[CH2]Cc1ccc2cc(NC)cnc2c1 + [H]	425
C-H	C[CH]c1ccc2cc(NC)cnc2c1 + [H]	364
C-H	CCc1[c]cc2cc(NC)cnc2c1 + [H]	470
C-H	CCc1c[c]c2cc(NC)cnc2c1 + [H]	471
C-H	CCc1ccc2[c]c(NC)cnc2c1 + [H]	473
N-H	CCc1ccc2cc([N]C)cnc2c1 + [H]	366
C-H	[CH2]Nc1cnc2cc(CC)ccc2c1 + [H]	382
C-H	CCc1ccc2cc(NC)[c]nc2c1 + [H]	438
C-H	CCc1[c]c2ncc(NC)cc2cc1 + [H]	479